A distorted molecule, calculated positions (nm) and forces (kJ/mol/nm, ±9). Atoms in the order of the SMILES, hydrogens last

FC(F)(F)c1ccc([C@@H]2CCCO2)cc1

Energy above the relaxed shape: 217.5 kJ/mol

atom x y z Fx Fy Fz
F1 -0.3422 -0.1169 0.3254 -1123 -488 -324
C2 -0.2328 -0.0440 0.3295 326 -1879 3390
F3 -0.1499 -0.1158 0.4171 -494 764 -252
F4 -0.2642 0.0684 0.3897 154 761 -46
C5 -0.1652 -0.0370 0.2066 2410 -1417 -5090
C6 -0.1456 0.0793 0.1354 -931 2150 1237
C7 -0.0794 0.0880 0.0123 -295 394 325
C8 -0.0313 -0.0269 -0.0432 707 -412 -2380
C9 0.0403 -0.0282 -0.1845 2510 3699 5174
C10 0.1906 -0.0605 -0.1685 -1958 1130 4510
C11 0.2363 0.0863 -0.1289 5720 -3330 -3523
C12 0.1696 0.1625 -0.2324 -4778 2532 5140
O13 0.0361 0.0999 -0.2408 60 604 -461
C14 -0.0540 -0.1509 0.0158 -5 -463 954
C15 -0.1168 -0.1603 0.1383 -984 1552 1484
H16 -0.1876 0.1746 0.1807 621 -1195 -614
H17 -0.0711 0.1841 -0.0393 55 -465 212
H18 -0.0058 -0.0900 -0.2420 -2884 -3806 -3544
H19 0.2221 -0.0970 -0.2577 1520 -779 -2433
H20 0.2032 -0.1355 -0.0842 158 812 -1100
H21 0.3582 0.0918 -0.1525 -2811 -33 917
H22 0.2215 0.1071 -0.0289 -661 657 1698
H23 0.1965 0.1682 -0.3262 2434 -15 -4359
H24 0.1491 0.2680 -0.1925 284 -1102 -792
H25 -0.0164 -0.2417 -0.0311 -152 188 24
H26 -0.1345 -0.2557 0.1872 114 141 -149